Geometry (calculated, gas phase, Å, at the energy minimum)

C=C(C(N)=O)[C@@]1(Cl)CCC[C@H]2SCCCCC[C@H]21, C14H22ClNOS

Rotational constants (GHz): 0.495, 0.300, 0.239

40
C=C(C(N)=O)[C@@]1(Cl)CCC[C@H]2SCCCCC[C@H]21 C14H22ClNOS
C 2.202 0.490 -0.844
Cl 2.231 -1.930 0.185
H -0.535 -1.168 3.529
C 0.008 -0.314 0.198
H -0.156 -2.139 1.305
H 3.355 2.075 -1.598
C -0.609 1.092 0.056
H 1.666 0.027 3.772
S -2.361 -1.246 1.412
H 4.042 -0.297 -2.437
C -3.076 0.926 -0.782
O 0.921 -0.372 -2.676
H 1.614 1.360 1.722
C -3.538 -0.509 -1.024
H -3.513 -0.722 -2.097
H -3.286 1.198 0.254
H -1.822 -1.826 -0.834
H 1.815 -1.460 2.852
H 0.196 1.809 -0.113
H -4.585 -0.575 -0.721
H -1.090 1.387 0.991
C -2.757 -1.617 -0.319
C -0.132 -0.546 2.729
C 1.385 -0.458 2.836
H 3.061 0.352 1.733
H 3.088 -0.756 -3.796
C -1.613 1.261 -1.097
C 2.915 1.613 -0.726
H 3.055 2.109 0.223
H -3.711 1.563 -1.402
C -0.547 -1.124 1.380
H -0.572 0.447 2.848
C 1.973 0.327 1.672
C 1.552 -0.229 0.317
H -1.261 0.700 -1.966
H -3.334 -2.540 -0.332
N 3.166 -0.261 -2.925
H -0.178 -0.856 -0.724
C 2.015 -0.104 -2.215
H -1.583 2.313 -1.385

C=C(C(N)=O)[C@@H]1C[C@@H]2NCOC[C@@]21NCc1ccccn1, C15H20N4O2

Rotational constants (GHz): 0.664, 0.212, 0.188

41
C=C(C(N)=O)[C@@H]1C[C@@H]2NCOC[C@@]21NCc1ccccn1 C15H20N4O2
H 2.404 1.710 -0.142
H 0.823 3.306 0.552
H 2.301 -1.297 -0.652
H 1.834 -3.641 2.205
H -4.130 1.723 -3.206
H -0.871 2.955 0.951
C 0.035 0.301 1.410
C -3.651 1.044 -2.517
H 0.351 0.372 -1.955
H -1.863 -1.571 1.024
H -1.059 0.362 1.404
C 0.614 0.769 -0.975
H -4.738 1.690 -0.776
H -1.870 -2.697 -0.317
C 0.538 -0.343 0.123
H 0.343 -0.267 2.287
O 3.647 -2.177 2.945
H 1.153 -2.558 1.021
H 4.350 0.084 2.610
H 2.750 0.868 -1.664
H -3.545 0.090 0.723
C -3.984 1.024 -1.170
H 0.114 -1.895 -1.093
H -2.391 0.148 -4.012
C 0.068 2.523 0.591
C -3.320 0.133 -0.335
N -0.166 1.965 -0.725
H 3.882 1.253 1.241
H -1.146 1.747 -0.841
C 2.095 -0.463 0.028
C 2.870 -1.928 2.037
C -1.581 -1.688 -0.021
N 1.909 -2.806 1.652
N -2.032 -0.697 -2.176
C -2.674 0.163 -2.968
C -2.349 -0.706 -0.875
N -0.127 -1.615 -0.149
O 0.583 1.596 1.542
C 2.929 -0.635 1.263
C 3.767 0.295 1.725
C 2.137 0.863 -0.766

C=C(C(N)=O)[C@@H]1C[C@@H]2NCOC[C@]21NCc1ccccn1, C15H20N4O2

Rotational constants (GHz): 0.504, 0.287, 0.223

41
C=C(C(N)=O)[C@@H]1C[C@@H]2NCOC[C@]21NCc1ccccn1 C15H20N4O2
H 0.101 -0.479 -3.050
C -0.483 0.481 -1.227
N -1.481 0.370 -0.168
C 0.570 -2.153 2.999
H 2.944 -0.456 1.507
H -3.327 0.765 -3.606
O -0.069 1.742 2.054
C 1.094 1.447 1.818
H -2.670 1.856 -1.644
H -1.669 0.986 -4.227
H 0.778 -1.998 4.049
N 2.078 1.678 2.725
H 3.041 1.647 2.450
C -2.279 0.827 -3.331
H -2.656 -0.824 1.020
N -2.064 1.969 -2.453
C -1.832 -0.961 0.319
O -1.970 -0.465 -2.790
C 2.491 -0.138 0.579
H -1.085 -0.780 2.926
H -0.445 2.813 -0.069
H -1.212 0.946 0.623
H 0.729 3.379 -1.283
H -2.204 -1.561 -0.508
C -0.470 -1.481 2.379
C 1.529 0.792 0.542
C 1.338 -3.032 2.244
H 1.585 -3.881 0.285
C -0.707 1.792 -2.002
H 1.825 2.183 3.555
N 0.011 -2.560 0.296
H 1.591 1.039 -1.546
H 2.801 -0.645 -0.325
C 0.126 2.536 -0.951
H -0.580 -1.633 -1.884
C 0.854 1.159 -0.748
H 2.158 -3.585 2.680
C -0.648 -0.617 -2.261
C -0.721 -1.707 1.023
C 1.016 -3.198 0.904
H -0.088 1.746 -2.903

C=C(C(N)=O)[C@@H]1C[C@H]2NCOC[C@@]21NCc1ccccn1, C15H20N4O2

Rotational constants (GHz): 0.430, 0.271, 0.196

41
C=C(C(N)=O)[C@@H]1C[C@H]2NCOC[C@@]21NCc1ccccn1 C15H20N4O2
H 0.502 1.953 -0.811
C 0.038 -2.843 -2.010
C 1.197 -1.018 3.454
H -0.956 -1.184 0.696
C 1.138 -0.358 2.222
C 0.268 1.515 3.222
H -1.318 1.597 -3.875
N -1.771 1.799 0.630
H 1.216 -2.039 0.900
O -0.290 -2.550 -0.641
H 1.908 0.577 -0.160
C 0.775 -0.362 4.595
H -0.822 1.507 0.814
O -3.492 2.172 -0.775
H -0.103 2.523 3.084
C 0.222 -0.263 -0.941
C -1.898 1.767 -2.981
H 0.685 1.227 -3.667
H -2.396 1.927 1.405
H -2.932 2.063 -3.080
N 0.672 0.886 2.106
H -1.761 -1.082 -0.880
C 1.668 -1.053 0.983
C 0.896 0.777 -2.701
C 0.304 0.944 4.481
C -0.798 -1.232 -0.380
H 0.456 -3.845 -1.980
H -0.883 -2.841 -2.598
H 0.812 -0.853 5.558
C -1.382 1.620 -1.759
H 2.735 -1.221 1.151
N 0.967 -1.930 -2.650
C -2.318 1.888 -0.607
H -0.631 -0.679 -2.850
H 1.854 -1.959 -2.155
C 0.374 -0.636 -2.425
H 1.572 -2.031 3.499
H -0.032 1.500 5.343
N 1.536 -0.355 -0.277
C 0.034 1.212 -1.463
H 1.955 0.879 -2.477

C=C(C(N)=O)[C@@H]1C[C@H]2NCOC[C@]21NCc1ccccn1, C15H20N4O2

Rotational constants (GHz): 0.406, 0.250, 0.177

41
C=C(C(N)=O)[C@@H]1C[C@H]2NCOC[C@]21NCc1ccccn1 C15H20N4O2
H 0.292 3.297 4.752
H -2.265 2.124 -1.147
H 3.285 0.403 3.750
H 3.437 -2.135 0.526
C 0.324 1.158 2.304
H 3.465 -0.796 -0.551
H -2.221 -1.823 0.398
N -0.109 2.138 3.108
C 2.076 -0.764 -2.800
H -1.837 -0.831 -3.329
C -0.928 -0.576 -0.811
H -1.606 0.629 1.606
C 1.276 -1.315 -1.884
C 2.337 0.891 3.572
H -2.628 -1.831 -1.325
C -0.219 -1.369 -1.958
O -3.279 -0.213 -0.236
O 1.212 -2.925 -0.142
H -3.746 -0.122 -2.231
C 1.842 -2.043 -0.704
H 1.856 -0.260 1.810
H -0.277 1.269 -1.750
N 3.104 -1.701 -0.316
H -4.334 1.209 -1.206
C -2.292 -1.199 -0.493
C -0.615 0.813 1.177
H -0.329 -0.061 -3.821
H 1.681 -0.265 -3.672
C -3.491 0.557 -1.410
H -0.714 1.703 0.552
C 1.542 0.512 2.497
H -0.031 -1.121 0.908
H 2.481 2.236 5.253
C -1.124 0.587 -1.819
H -0.516 -2.416 -2.013
C -0.899 -0.415 -2.966
N -0.114 -0.276 0.352
C 0.669 2.497 4.128
N -2.356 1.353 -1.796
C 1.896 1.906 4.408
H 3.152 -0.825 -2.720

C=C(C(N)=O)C1CCC1, C7H11NO

Rotational constants (GHz): 3.130, 1.101, 0.909

20
C=C(C(N)=O)C1CCC1 C7H11NO
H -2.395 2.235 0.782
C -2.101 1.444 0.096
N 2.973 -0.790 -0.522
C -1.812 0.047 0.690
C 0.753 -1.528 1.138
H -0.474 1.882 -1.435
H -1.425 0.137 1.705
H 3.707 -0.600 -1.180
H -2.602 -0.700 0.671
H -2.825 1.384 -0.714
C 0.602 -0.785 0.037
H 1.668 -2.065 1.343
H -1.033 -0.500 -1.267
H 3.171 -0.686 0.454
C -0.663 -0.085 -0.328
H -0.058 -1.647 1.842
O 1.445 -0.450 -2.154
C 1.695 -0.651 -0.979
H 0.031 1.900 0.271
C -0.657 1.460 -0.451